# Enthalpies of isomers, calculated (gas phase, 298.15 K)

## C4H4F4O (±0.4 kcal/mol)

| isomer | ΔH relative to the lowest isomer listed (kcal/mol) |
| --- | --- |
| O=C(CF)CC(F)(F)F | 0.0 |
| O[C@H](F)/C=C/C(F)(F)F | 5.3 |
| C/C(F)=C\OC(F)(F)F | 10.5 |
| C/C(=C\F)OC(F)(F)F | 12.3 |

## C10H9NO2 (±0.2 kcal/mol)

| isomer | ΔH relative to the lowest isomer listed (kcal/mol) |
| --- | --- |
| N#Cc1ccc(/C=C\OCO)cc1 | 0.0 |
| N#Cc1ccc(/C=C/OCO)cc1 | 0.7 |

## C18H20 (±0.8 kcal/mol)

| isomer | ΔH relative to the lowest isomer listed (kcal/mol) |
| --- | --- |
| c1ccc([C@H]2CCC[C@@H](c3ccccc3)C2)cc1 | 0.0 |
| CC(C)c1cccc(/C=C/Cc2ccccc2)c1 | 14.7 |
| CCC/C=C/c1cccc(Cc2ccccc2)c1 | 15.9 |
| C(=C\CCc1ccccc1)/CCc1ccccc1 | 17.8 |
| c1ccc(C[C@H]2CC[C@@H]2Cc2ccccc2)cc1 | 21.2 |
| Cc1ccc([C@H](c2ccccc2)C2CCC2)cc1 | 22.5 |
| c1ccc(Cc2cccc(CC3CCC3)c2)cc1 | 23.1 |
| c1ccc(C[C@H](c2ccccc2)C2CCC2)cc1 | 23.2 |

## C7H15NOS (±0.2 kcal/mol)

| isomer | ΔH relative to the lowest isomer listed (kcal/mol) |
| --- | --- |
| C=CCC[C@H](CN)[S@@](C)=O | 0.0 |
| C=CCC[C@H](CN)[S@](C)=O | 0.3 |

## C11H14O3S (±0.2 kcal/mol)

| isomer | ΔH relative to the lowest isomer listed (kcal/mol) |
| --- | --- |
| COC/C=C/c1cccc(S(C)(=O)=O)c1 | 0.0 |
| COC/C=C\c1cccc(S(C)(=O)=O)c1 | 0.7 |

## C10H13FN4O3S (±0.8 kcal/mol)

| isomer | ΔH relative to the lowest isomer listed (kcal/mol) |
| --- | --- |
| C=Cc1nccc(C)c1NC(=O)[C@](N)(F)S(N)(=O)=O | 0.0 |
| CC(=O)N[C@H]1Cc2nncc(F)c2[C@H](S(C)(=O)=O)N1 | 21.3 |

## C15H15ClF3NO3 (±0.3 kcal/mol)

| isomer | ΔH relative to the lowest isomer listed (kcal/mol) |
| --- | --- |
| O=C[C@H]1CCC[C@H](C(=O)Nc2cccc(Cl)c2)[C@@H]1OC(F)(F)F | 0.0 |
| O=C[C@H]1CCC[C@H](C(=O)Nc2cccc(Cl)c2)[C@H]1OC(F)(F)F | 0.4 |
| O=C[C@H]1CCC[C@@H](C(=O)Nc2cccc(Cl)c2)[C@@H]1OC(F)(F)F | 1.3 |
| O=C[C@H]1CCC[C@@H](C(=O)Nc2cccc(Cl)c2)[C@H]1OC(F)(F)F | 1.4 |

## C7H14NOP (±0.2 kcal/mol)

| isomer | ΔH relative to the lowest isomer listed (kcal/mol) |
| --- | --- |
| CP(C)[C@H]1CC[C@@H]1C(N)=O | 0.0 |
| CP(C)[C@H]1CC[C@H]1C(N)=O | 1.4 |